**Bond dissociation enthalpies, computed (gas phase, 298.15 K)**

CC(C(=O)S)C(=O)Nc1c(S(=O)(=O)NC=NO)noc1C(C)C (±3 kJ/mol):

| bond | radicals formed | bond dissociation enthalpy (kJ/mol) |
| --- | --- | --- |
| C-C | [CH3] + CC(C)c1onc(S(=O)(=O)NC=NO)c1NC(=O)[CH]C(=O)S | 358.8 |
| C-C | C[CH]C(=O)Nc1c(S(=O)(=O)NC=NO)noc1C(C)C + O=[C]S | 310.1 |
| C-S | CC([C]=O)C(=O)Nc1c(S(=O)(=O)NC=NO)noc1C(C)C + [SH] | 316.1 |
| C-C | C[CH]C(=O)S + CC(C)c1onc(S(=O)(=O)NC=NO)c1N[C]=O | 348.2 |
| C-N | CC([C]=O)C(=O)S + CC(C)c1onc(S(=O)(=O)NC=NO)c1[NH] | 383.7 |
| C-N | CC(C([NH])=O)C(=O)S + CC(C)c1[c]c(S(=O)(=O)NC=NO)no1 | 517.1 |
| C-S | CC(C(=O)S)C(=O)Nc1[c]noc1C(C)C + O=[S](=O)NC=NO | 372.7 |
| N-S | CC(C(=O)S)C(=O)Nc1c([S](=O)=O)noc1C(C)C + [NH]C=NO | 268.6 |
| C-N | CC(C(=O)S)C(=O)Nc1c(S([NH])(=O)=O)noc1C(C)C + [CH]=NO | 433.9 |
| N-O | CC(C(=O)S)C(=O)Nc1c(S(=O)(=O)NC=[N])noc1C(C)C + [OH] | 275.8 |
| C-C | CC(C(=O)S)C(=O)Nc1[c]onc1S(=O)(=O)NC=NO + C[CH]C | 474.9 |
| C-C | C[CH]c1onc(S(=O)(=O)NC=NO)c1NC(=O)C(C)C(=O)S + [CH3] | 335.7 |
| C-H | [CH2]C(C(=O)S)C(=O)Nc1c(S(=O)(=O)NC=NO)noc1C(C)C + [H] | 425.8 |
| C-H | C[C](C(=O)S)C(=O)Nc1c(S(=O)(=O)NC=NO)noc1C(C)C + [H] | 364.5 |
| S-H | CC(C(=O)[S])C(=O)Nc1c(S(=O)(=O)NC=NO)noc1C(C)C + [H] | 370.2 |
| N-H | CC(C(=O)S)C(=O)[N]c1c(S(=O)(=O)NC=NO)noc1C(C)C + [H] | 404.3 |
| N-H | CC(C(=O)S)C(=O)Nc1c(S(=O)(=O)[N]C=NO)noc1C(C)C + [H] | 391.2 |
| C-H | CC(C(=O)S)C(=O)Nc1c(S(=O)(=O)N[C]=NO)noc1C(C)C + [H] | 460.9 |
| O-H | CC(C(=O)S)C(=O)Nc1c(S(=O)(=O)NC=N[O])noc1C(C)C + [H] | 372.5 |
| C-H | C[C](C)c1onc(S(=O)(=O)NC=NO)c1NC(=O)C(C)C(=O)S + [H] | 364.1 |
| C-H | [CH2]C(C)c1onc(S(=O)(=O)NC=NO)c1NC(=O)C(C)C(=O)S + [H] | 430.5 |

N#Cc1cc(C(=O)O)n[nH]1 (±2 kJ/mol):

| bond | radicals formed | bond dissociation enthalpy (kJ/mol) |
| --- | --- | --- |
| C-C | [C]#N + O=C(O)c1c[c][nH]n1 | 572.1 |
| C-C | N#Cc1c[c]n[nH]1 + O=[C]O | 458.0 |
| C-O | N#Cc1cc([C]=O)n[nH]1 + [OH] | 458.3 |
| C-H | N#Cc1[c]c(C(=O)O)n[nH]1 + [H] | 516.5 |
| O-H | N#Cc1cc(C([O])=O)n[nH]1 + [H] | 464.8 |
| N-H | N#CC1=CC(C(=O)O)=N[N]1 + [H] | 463.1 |

C1NC2OCOC2N1 (±1.9 kJ/mol):

| bond | radicals formed | bond dissociation enthalpy (kJ/mol) |
| --- | --- | --- |
| C-H | [CH]1NC2OCOC2N1 + [H] | 378.2 |
| N-H | C1[N]C2OCOC2N1 + [H] | 411.8 |
| C-H | C1N[C]2OCOC2N1 + [H] | 410.7 |
| C-H | [CH]1OC2NCNC2O1 + [H] | 397.6 |

CSc1cccc(C=CCN(C)C)c1 (±2 kJ/mol):

| bond | radicals formed | bond dissociation enthalpy (kJ/mol) |
| --- | --- | --- |
| C-S | [CH3] + CN(C)CC=Cc1cccc([S])c1 | 281.7 |
| C-S | C[S] + CN(C)CC=Cc1c[c]ccc1 | 361.4 |
| C-C | CSc1c[c]ccc1 + [CH]=CCN(C)C | 489.5 |
| C-C | [CH]=Cc1cccc(SC)c1 + [CH2]N(C)C | 389.8 |
| C-N | [CH2]C=Cc1cccc(SC)c1 + C[N]C | 254.8 |
| C-N | C[N]CC=Cc1cccc(SC)c1 + [CH3] | 332.9 |
| C-H | [CH2]Sc1cccc(C=CCN(C)C)c1 + [H] | 393.3 |
| C-H | CSc1[c]ccc(C=CCN(C)C)c1 + [H] | 471.3 |
| C-H | CSc1c[c]cc(C=CCN(C)C)c1 + [H] | 470.4 |
| C-H | CSc1cc[c]c(C=CCN(C)C)c1 + [H] | 472.6 |
| C-H | CSc1cccc([C]=CCN(C)C)c1 + [H] | 435.4 |
| C-H | CSc1cccc(C=[C]CN(C)C)c1 + [H] | 455.9 |
| C-H | CSc1cccc(C=C[CH]N(C)C)c1 + [H] | 330.2 |
| C-H | [CH2]N(C)CC=Cc1cccc(SC)c1 + [H] | 388.5 |
| C-H | CSc1[c]c(C=CCN(C)C)ccc1 + [H] | 466.6 |

COC1(CCO)CCCC(Cl)C(CO)C1 (±3 kJ/mol):

| bond | radicals formed | bond dissociation enthalpy (kJ/mol) |
| --- | --- | --- |
| C-O | [CH3] + [O]C1(CCO)CCCC(Cl)C(CO)C1 | 351.7 |
| C-O | C[O] + OCC[C]1CCCC(Cl)C(CO)C1 | 358.7 |
| C-C | CO[C]1CCCC(Cl)C(CO)C1 + [CH2]CO | 358.0 |
| C-C | [CH2]C1(OC)CCCC(Cl)C(CO)C1 + [CH2]O | 369.5 |
| C-O | [CH2]CC1(OC)CCCC(Cl)C(CO)C1 + [OH] | 401.1 |
| C-Cl | COC1(CCO)CCC[CH]C(CO)C1 + [Cl] | 360.5 |
| C-C | COC1(CCO)C[CH]C(Cl)CCC1 + [CH2]O | 354.8 |
| C-O | [CH2]C1CC(CCO)(OC)CCCC1Cl + [OH] | 402.0 |
| C-H | [CH2]OC1(CCO)CCCC(Cl)C(CO)C1 + [H] | 407.7 |
| C-H | COC1([CH]CO)CCCC(Cl)C(CO)C1 + [H] | 423.4 |
| C-H | COC1(C[CH]O)CCCC(Cl)C(CO)C1 + [H] | 391.6 |
| O-H | COC1(CC[O])CCCC(Cl)C(CO)C1 + [H] | 444.2 |
| C-H | COC1(CCO)[CH]CCC(Cl)C(CO)C1 + [H] | 409.6 |
| C-H | COC1(CCO)C[CH]CC(Cl)C(CO)C1 + [H] | 413.5 |
| C-H | COC1(CCO)CC[CH]C(Cl)C(CO)C1 + [H] | 410.8 |
| C-H | COC1(CCO)CCC[C](Cl)C(CO)C1 + [H] | 406.1 |
| C-H | COC1(CCO)CCCC(Cl)[C](CO)C1 + [H] | 399.0 |
| C-H | COC1(CCO)CCCC(Cl)C([CH]O)C1 + [H] | 403.4 |
| O-H | COC1(CCO)CCCC(Cl)C(C[O])C1 + [H] | 440.0 |
| C-H | COC1(CCO)[CH]C(CO)C(Cl)CCC1 + [H] | 410.0 |

CCC=N (±1.6 kJ/mol):

| bond | radicals formed | bond dissociation enthalpy (kJ/mol) |
| --- | --- | --- |
| C-C | [CH3] + [CH2]C=N | 330.7 |
| C-C | [CH2]C + [CH]=N | 369.3 |
| C-H | [CH2]CC=N + [H] | 425.0 |
| C-H | C[CH]C=N + [H] | 364.4 |
| C-H | CC[C]=N + [H] | 397.2 |
| N-H | CCC=[N] + [H] | 373.2 |

COC(N)C(=O)NCC=O (±2 kJ/mol):

| bond | radicals formed | bond dissociation enthalpy (kJ/mol) |
| --- | --- | --- |
| C-O | [CH3] + NC([O])C(=O)NCC=O | 347.9 |
| C-O | C[O] + N[CH]C(=O)NCC=O | 320.9 |
| C-N | CO[CH]C(=O)NCC=O + [NH2] | 336.2 |
| C-C | CO[CH]N + O=[C]NCC=O | 352.1 |
| C-N | COC(N)[C]=O + [NH]CC=O | 416.9 |
| C-N | COC(N)C([NH])=O + [CH2]C=O | 385.1 |
| C-C | [CH2]NC(=O)C(N)OC + [CH]=O | 321.2 |
| C-H | [CH2]OC(N)C(=O)NCC=O + [H] | 405.7 |
| C-H | CO[C](N)C(=O)NCC=O + [H] | 352.3 |
| N-H | COC([NH])C(=O)NCC=O + [H] | 420.2 |
| N-H | COC(N)C(=O)[N]CC=O + [H] | 471.7 |
| C-H | COC(N)C(=O)N[CH]C=O + [H] | 335.2 |
| C-H | COC(N)C(=O)NC[C]=O + [H] | 380.0 |

CC=NC(=O)C[SiH3] (±1.8 kJ/mol):

| bond | radicals formed | bond dissociation enthalpy (kJ/mol) |
| --- | --- | --- |
| C-C | [CH3] + [CH]=NC(=O)C[SiH3] | 390.2 |
| C-N | CC=[N] + O=[C]C[SiH3] | 319.5 |
| C-C | CC=N[C]=O + [CH2][SiH3] | 301.9 |
| C-Si | [CH2]C(=O)N=CC + [SiH3] | 345.5 |
| C-H | [CH2]C=NC(=O)C[SiH3] + [H] | 379.9 |
| C-H | C[C]=NC(=O)C[SiH3] + [H] | 410.6 |
| C-H | CC=NC(=O)[CH][SiH3] + [H] | 397.8 |
| Si-H | CC=NC(=O)C[SiH2] + [H] | 389.0 |